# Conformers, computed (isolated molecules, atoms numbered as in the SMILES, hydrogens last, from a machine-learned potential, ±0.4 kJ/mol)

## C=CCNc1cccc(S(C)(=O)=O)c1

conformer: shape | ΔE (kJ/mol)
1: C1-C2-C3-N4 -4°; C2-C3-N4-C5 -86°; C3-N4-C5-C6 -164°; C8-C9-S10-C11 -94° | 0.0
2: C1-C2-C3-N4 120°; C2-C3-N4-C5 -179°; C3-N4-C5-C6 166°; C8-C9-S10-C11 88° | 1.0
3: C1-C2-C3-N4 -2°; C2-C3-N4-C5 -70°; C3-N4-C5-C6 168°; C8-C9-S10-C11 90° | 1.2
4: C1-C2-C3-N4 130°; C2-C3-N4-C5 -82°; C3-N4-C5-C6 -167°; C8-C9-S10-C11 -93° | 1.5
5: C1-C2-C3-N4 -119°; C2-C3-N4-C5 178°; C3-N4-C5-C6 18°; C8-C9-S10-C11 86° | 1.9

## C=CCNc1cccc([N+](=O)[O-])c1

1: C1-C2-C3-N4 -3°; C2-C3-N4-C5 -86°; C3-N4-C5-C6 -163°; C8-C9-N10-O11 178° | 0.0
2: C1-C2-C3-N4 -120°; C2-C3-N4-C5 179°; C3-N4-C5-C6 -166°; C8-C9-N10-O11 1° | 0.2
3: C1-C2-C3-N4 -2°; C2-C3-N4-C5 -87°; C3-N4-C5-C6 19°; C8-C9-N10-O11 -180° | 0.3
4: C1-C2-C3-N4 -2°; C2-C3-N4-C5 -70°; C3-N4-C5-C6 -13°; C8-C9-N10-O11 -3° | 0.7
5: C1-C2-C3-N4 120°; C2-C3-N4-C5 -178°; C3-N4-C5-C6 -17°; C8-C9-N10-O11 179° | 1.3

## C=CCNc1ccccc1

1: C1-C2-C3-N4 -2°; C2-C3-N4-C5 -89°; C3-N4-C5-C6 -160° | 0.0
2: C1-C2-C3-N4 -120°; C2-C3-N4-C5 177°; C3-N4-C5-C6 -164° | 0.1
3: C1-C2-C3-N4 -1°; C2-C3-N4-C5 -70°; C3-N4-C5-C6 -15° | 0.4
4: C1-C2-C3-N4 -11°; C2-C3-N4-C5 -177°; C3-N4-C5-C6 -19° | 2.2
5: C1-C2-C3-N4 -123°; C2-C3-N4-C5 -67°; C3-N4-C5-C6 158° | 2.2

## C=Cc1cccc(NC)c1

1: C1-C2-C3-C4 -180°; C6-C7-N8-C9 -165° | 0.0
2: C1-C2-C3-C4 -3°; C6-C7-N8-C9 -17° | 0.6
3: C1-C2-C3-C4 -5°; C6-C7-N8-C9 -164° | 0.9
4: C1-C2-C3-C4 -170°; C6-C7-N8-C9 18° | 1.1